# Calculated reaction enthalpies from bond strengths (gas phase, 298.15 K, bond dissociation enthalpies in kcal/mol, ±0.5 kcal/mol)

CC(=O)c1nnsn1 + bromine, BrBr -> CC(=O)Br + Brc1nnsn1
Broken: C-C in CC(=O)c1nnsn1 98.1, Br-Br in bromine, BrBr 46.0
Formed: C-Br in CC(=O)Br 69.3, C-Br in Brc1nnsn1 81.8
ΔH = 144.1 - 151.1 = -7.0 kcal/mol

C#CCNC + hydrogen peroxide, OO -> water, O + C#CCNCO
Broken: H-C in C#CCNC 93.8, O-O in hydrogen peroxide, OO 50.1
Formed: H-O in water, O 118.6, C-O in C#CCNCO 92.9
ΔH = 143.9 - 211.5 = -67.6 kcal/mol